Calculated positions (Å), displacements from the relaxed shape (Å), forces (eV/Å, ±0.009) and work on the way back, half of force times distance (eV), distorted molecules. Atoms in the order of the SMILES, hydrogens last

# C=C(C)/C=C\C=C/C(=O)OC

{"atoms": ["C", "C", "C", "C", "C", "C", "C", "C", "O", "O", "C", "H", "H", "H", "H", "H", "H", "H", "H", "H", "H", "H", "H"],
 "positions": [[-2.17, -0.34, 2.23], [-0.97, -0.86, 2.52], [-0.8, -1.99, 3.49], [0.28, -0.33, 1.95], [0.34, -0.1, 0.71], [-0.4, -0.25, -0.43], [-0.27, 0.14, -1.71], [0.85, 0.94, -2.24], [1.77, 1.41, -1.61], [0.71, 1.1, -3.57], [1.76, 1.87, -4.18], [-3.07, -0.74, 2.68], [-2.27, 0.51, 1.57], [-1.76, -2.29, 3.92], [-0.14, -1.7, 4.31], [-0.35, -2.85, 3.01], [1.09, -0.2, 2.65], [1.49, 0.4, 0.4], [-1.29, -0.83, -0.19], [-1.02, -0.14, -2.44], [2.72, 1.4, -4.0], [1.52, 1.88, -5.24], [1.77, 2.87, -3.77]],
 "displacements": [[0.0, 0.0, 0.0], [0.0, 0.0, 0.0], [0.0, 0.0, 0.0], [0.0, 0.0, 0.0], [-0.19, -0.08, 0.05], [0.0, 0.0, 0.0], [0.0, 0.0, 0.0], [0.0, 0.0, 0.0], [0.0, 0.0, 0.0], [0.0, 0.0, 0.0], [0.0, 0.0, 0.0], [0.0, 0.0, 0.0], [0.0, 0.0, 0.0], [0.0, 0.0, 0.0], [0.0, 0.0, 0.0], [0.0, 0.0, 0.0], [0.0, 0.0, 0.0], [0.0, 0.0, 0.0], [0.0, 0.0, 0.0], [0.0, 0.0, 0.0], [0.0, 0.0, 0.0], [0.0, 0.0, 0.0], [0.0, 0.0, 0.0]],
 "forces": [[0.04, 0.0, -0.01], [-0.23, -0.17, 0.83], [-0.09, -0.02, 0.0], [-2.16, -1.62, 5.18], [8.8, 4.4, -4.82], [-3.14, -1.21, -1.26], [0.33, 0.16, 0.19], [0.05, 0.09, 0.01], [0.01, 0.01, 0.0], [0.0, -0.01, -0.04], [0.0, -0.03, 0.01], [-0.01, -0.03, -0.04], [0.0, 0.01, 0.03], [0.01, -0.02, 0.01], [0.0, 0.0, 0.0], [0.0, 0.0, 0.0], [0.08, 0.07, -0.38], [-3.19, -1.38, 0.81], [-0.49, -0.2, -0.59], [0.01, -0.06, 0.06], [-0.01, 0.0, -0.01], [0.0, 0.0, 0.0], [0.0, 0.02, 0.01]],
 "work": [[0.0], [0.0], [0.0], [0.0], [1.13], [0.0], [0.0], [0.0], [0.0], [0.0], [0.0], [0.0], [0.0], [0.0], [0.0], [0.0], [0.0], [0.0], [0.0], [0.0], [0.0], [0.0], [0.0]]}

Sum of the work: 1.13 eV. Energy above the relaxed shape: 1.29 eV

# C=CCCC(=O)/N=C\F

{"atoms": ["C", "C", "C", "C", "C", "O", "N", "C", "F", "H", "H", "H", "H", "H", "H", "H", "H"],
 "positions": [[-2.22, -1.53, 0.97], [-1.01, -1.39, 0.43], [0.19, -0.89, 1.18], [0.69, 0.45, 0.65], [1.32, 0.23, -0.8], [1.52, -0.68, -1.31], [1.69, 1.6, -1.27], [0.95, 2.23, -2.04], [-0.27, 1.82, -2.42], [-2.39, -1.3, 2.02], [-3.06, -1.88, 0.4], [-0.86, -1.63, -0.62], [-0.06, -0.78, 2.23], [1.0, -1.62, 1.1], [1.47, 0.86, 1.3], [-0.11, 1.19, 0.62], [1.2, 3.18, -2.49]],
 "displacements": [[0.0, 0.0, 0.0], [0.0, 0.0, 0.0], [0.0, 0.0, 0.0], [0.0, 0.0, 0.0], [0.03, -0.12, -0.07], [0.0, 0.0, 0.0], [0.0, 0.0, 0.0], [0.0, 0.0, 0.0], [0.0, 0.0, 0.0], [0.0, 0.0, 0.0], [0.0, 0.0, 0.0], [0.0, 0.0, 0.0], [0.0, 0.0, 0.0], [0.0, 0.0, 0.0], [0.0, 0.0, 0.0], [0.0, 0.0, 0.0], [0.0, 0.0, 0.0]],
 "forces": [[-0.03, -0.03, -0.04], [0.05, 0.02, 0.07], [-0.13, 0.12, 0.21], [0.36, -0.92, -0.87], [-4.23, 17.03, 10.17], [3.5, -15.02, -8.66], [0.32, -0.8, -0.66], [0.34, -0.14, 0.37], [-0.27, -0.14, -0.23], [0.01, 0.0, 0.0], [0.0, 0.01, 0.0], [-0.04, -0.01, -0.02], [-0.01, -0.09, 0.03], [0.03, -0.04, 0.03], [0.1, -0.06, -0.18], [0.09, -0.06, -0.3], [-0.1, 0.13, 0.07]],
 "work": [[0.0], [0.0], [0.0], [0.0], [1.44], [0.0], [0.0], [0.0], [0.0], [0.0], [0.0], [0.0], [0.0], [0.0], [0.0], [0.0], [0.0]]}

Sum of the work: 1.44 eV. Energy above the relaxed shape: 1.27 eV